## Calculated reaction energies (gas phase, 298.15 K, machine-learned potential, ±0.04 eV)

{"reaction": "C=CCCC(C=C)c1ccc(F)cc1 + ClCl -> C=CCCC(C=C)c1ccc(F)cc1Cl + Cl", "delta_h_ev": -1.219, "delta_g_ev": -1.202}
{"reaction": "C=CCCC(C=C)c1ccc(F)cc1 + BrBr -> C=CC(CCC(Br)CBr)c1ccc(F)cc1", "delta_h_ev": -1.294, "delta_g_ev": -0.774}
{"reaction": "C=CCCC(C=C)c1ccc([N+](=O)[O-])cc1 + C=CC=C -> C=CCCC(c1ccc([N+](=O)[O-])cc1)C1CC=CCC1", "delta_h_ev": -1.725, "delta_g_ev": -1.066}
{"reaction": "C=CCCC(C=C)c1ccc([N+](=O)[O-])cc1 + ClCl -> C=CCCC(C=C)c1ccc([N+](=O)[O-])cc1Cl + Cl", "delta_h_ev": -1.178, "delta_g_ev": -1.140}
{"reaction": "C=CCCC(C=C)c1ccccc1 + BrBr -> C=CCCC(c1ccccc1)C(Br)CBr", "delta_h_ev": -1.311, "delta_g_ev": -0.781}
{"reaction": "C=CCCC(C=C)c1ccccc1 + [H][H] -> C=CCCC(CC)c1ccccc1", "delta_h_ev": -1.320, "delta_g_ev": -0.968}
{"reaction": "C=CCCC(C=C)c1ccco1 + O -> C=CCCC(c1ccco1)C(C)O", "delta_h_ev": -0.534, "delta_g_ev": -0.054}
{"reaction": "C=CCCC(C=C)c1ccco1 + BrBr -> C=CC(CCC(Br)CBr)c1ccco1", "delta_h_ev": -1.264, "delta_g_ev": -0.746}